Conformers of C=C[C@H](OC(=O)CBr)c1ccc(OC)cc1, calculated (gas phase, atoms numbered as in the SMILES, hydrogens last, ±0.1 kcal/mol)

conformer	shape	energy above the lowest (kcal/mol)
1	C1-C2-C3-O4 -3°; C2-C3-O4-C5 148°; C3-O4-C5-O6 0°; O4-C5-C7-Br8 66°; C2-C3-C9-C10 -139°	0.00
2	C1-C2-C3-O4 2°; C2-C3-O4-C5 158°; C3-O4-C5-O6 -8°; O4-C5-C7-Br8 -79°; C2-C3-C9-C10 -134°	0.07
3	C1-C2-C3-O4 2°; C2-C3-O4-C5 159°; C3-O4-C5-O6 -7°; O4-C5-C7-Br8 -74°; C2-C3-C9-C10 -132°	0.24
4	C1-C2-C3-O4 0°; C2-C3-O4-C5 154°; C3-O4-C5-O6 -6°; O4-C5-C7-Br8 166°; C2-C3-C9-C10 -137°	0.76
5	C1-C2-C3-O4 134°; C2-C3-O4-C5 156°; C3-O4-C5-O6 -6°; O4-C5-C7-Br8 168°; C2-C3-C9-C10 -114°	1.07